# Calculated geometry and vibrations (gas phase, Å, at the energy minimum)

## CS(=O)(=O)[C@@H]1[C@@H](NCN)CCC[C@@H]2CCCC[C@@H]3CN[C@@]231, C15H29N3O2S

50
CS(=O)(=O)[C@@H]1[C@@H](NCN)CCC[C@@H]2CCCC[C@@H]3CN[C@@]231 C15H29N3O2S
H 2.7605 -0.1000 2.2135
C -1.5413 -0.0305 2.1037
C 2.6314 -0.8734 -0.0543
C -3.3783 -0.1357 -1.4444
H -3.8521 0.7260 0.4951
O -0.9517 1.4406 -2.1001
H -3.2875 -2.2438 -0.8938
H -2.5033 -1.2994 0.7745
N -0.4115 -0.9455 1.8132
H 1.1848 -2.0002 -1.8667
H 0.7548 -3.5236 -1.1232
H -3.3581 -1.9093 -2.5982
H 2.1916 2.7549 -1.3605
H 0.5480 2.4949 2.8724
H -0.9706 -1.0378 -2.4822
H 2.4174 1.2183 -0.0316
C -2.8942 -1.5772 -1.6664
C 1.1135 2.8156 -1.4606
C -2.0384 -0.3165 0.6902
H 0.6641 3.3058 -0.6010
C 0.8625 -2.4550 -0.9271
C -1.3812 -1.8028 -1.8212
H -0.9921 -2.6737 0.0916
N 2.0471 0.5389 1.8888
H 1.5128 3.7119 2.3757
C 0.3913 0.5243 0.0076
C -0.5216 -1.9219 -0.5500
H 1.5578 -2.3665 1.1260
C 2.4026 1.8792 2.3097
H 2.7873 1.8020 3.3309
H 0.8497 3.3335 -2.3801
H 3.1946 2.3110 1.6826
H -1.2354 1.0133 2.2484
H 2.7282 -2.9916 -0.0153
H 0.0172 1.3792 0.5767
S 0.3950 1.2020 -1.6668
C -2.9643 0.5496 -0.1184
H -3.0220 0.4642 -2.2779
H -2.5242 1.5240 -0.3235
N 1.2455 2.7549 2.1855
H 2.8433 -0.7411 -1.1145
H -4.4681 -0.1467 -1.5107
O 1.2711 0.4359 -2.5118
H -1.2470 -2.7499 -2.3519
H 3.6000 -0.8700 0.4558
H 0.4625 -0.6027 2.1936
C 1.9557 -2.2320 0.1176
C 1.8914 0.3764 0.4307
C -0.5617 -0.6749 0.3339
H -2.1769 -0.3347 2.9345

Vibrational wavenumbers, cm⁻¹: 38, 53, 68, 92, 122, 136, 142, 162, 178, 185, 200, 220, 234, 250, 261, 283, 292, 300, 308, 325, 332, 342, 365, 381, 404, 432, 459, 468, 482, 501, 514, 535, 549, 552, 646, 682, 716, 753, 760, 785, 798, 828, 842, 857, 861, 885, 894, 902, 931, 944, 959, 969, 975, 983, 993, 1008, 1026, 1036, 1040, 1053, 1062, 1077, 1083, 1090, 1103, 1123, 1144, 1156, 1170, 1174, 1181, 1191, 1208, 1216, 1230, 1236, 1245, 1256, 1266, 1280, 1303, 1306, 1311, 1321, 1327, 1337, 1339, 1351, 1357, 1362, 1369, 1380, 1382, 1387, 1396, 1401, 1408, 1415, 1423, 1441, 1449, 1456, 1459, 1472, 1484, 1486, 1494, 1501, 1503, 1503, 1512, 1514, 1527, 1529, 1647, 2962, 2983, 3009, 3013, 3015, 3017, 3022, 3023, 3024, 3032, 3037, 3044, 3054, 3061, 3064, 3066, 3075, 3077, 3085, 3091, 3098, 3101, 3122, 3165, 3182, 3493, 3494, 3537, 3585
Zero-point energy: 281.9 kcal/mol
Entropy at 298.15 K (vibrations below 60 cm^-1 counted as 60): 598.8 J/(mol K)
Rotational constants (GHz): 0.395, 0.273, 0.267

## CS(=O)(=O)[C@@H]1[C@@H](NCN)CCC[C@H]2CCCC[C@H]3CN[C@]231, C15H29N3O2S

50
CS(=O)(=O)[C@@H]1[C@@H](NCN)CCC[C@H]2CCCC[C@H]3CN[C@]231 C15H29N3O2S
C 1.4759 0.1235 -2.6030
H 0.9473 1.3485 3.6979
H 1.8546 -0.1102 -3.5996
C 0.3984 -1.0592 0.3129
H 0.1531 1.6080 2.1781
H 3.1573 1.0110 0.1032
H -3.8508 -2.1090 -0.8625
H 2.4630 -1.3352 0.3715
H -0.4426 0.3494 -3.5353
H -2.7416 -1.3345 -2.0236
H 1.9768 -1.8185 -1.8920
H -1.0484 3.3056 0.8635
O -3.2878 0.4868 0.0330
C -0.7458 -0.0696 -0.0721
H -2.3983 2.3895 0.5881
H -2.1331 -2.6558 -0.9664
H 0.0770 2.3106 -2.2233
N -0.3762 2.0406 -1.3601
C -1.4577 3.0059 -1.1084
H 3.2502 -0.6412 -1.6828
C -0.0363 -0.0542 -2.6043
H -1.0911 -2.9883 1.7684
N 0.0382 -2.4843 0.0109
N -1.8521 3.1764 0.2652
H 0.8251 -2.9633 -0.4109
C 2.1590 0.8848 1.9910
H 0.5604 -3.6473 1.7848
C 2.1515 0.7609 0.4539
C -0.0633 -2.8089 1.4769
H 0.3344 -0.8704 3.8666
O -2.5374 -1.3517 1.4806
C 0.5093 -1.4226 1.8251
H 2.8051 0.1157 2.4246
C 0.0712 -0.4491 2.8936
C 0.7986 0.9058 2.7117
H 2.6450 1.8366 2.2160
H 1.4831 1.5182 0.0385
C 1.8046 -0.6157 -0.1281
C 2.1688 -0.7793 -1.6031
H 1.7423 1.1643 -2.4106
H -0.2751 -1.1218 -2.5944
C -2.8195 -1.8199 -1.0547
H 1.5712 -1.5843 2.0015
H -1.8415 0.6345 -1.7738
C -0.7901 0.6384 -1.4703
H -1.0067 -0.3029 2.8973
S -2.4397 -0.6644 0.2251
H -0.7289 0.7442 0.6533
H -2.3623 2.7403 -1.6660
H -1.0952 3.9617 -1.4879

Vibrational wavenumbers, cm⁻¹: 53, 63, 78, 104, 134, 143, 159, 170, 178, 191, 208, 212, 225, 248, 260, 272, 283, 306, 318, 321, 348, 356, 379, 397, 408, 421, 444, 474, 480, 495, 512, 532, 548, 598, 631, 670, 710, 746, 754, 784, 811, 817, 818, 834, 846, 874, 881, 901, 918, 927, 941, 957, 966, 974, 982, 983, 995, 1018, 1024, 1046, 1062, 1071, 1088, 1094, 1109, 1122, 1132, 1142, 1160, 1170, 1182, 1186, 1201, 1223, 1230, 1242, 1254, 1259, 1266, 1281, 1289, 1302, 1311, 1323, 1326, 1338, 1345, 1347, 1354, 1358, 1376, 1382, 1388, 1391, 1396, 1403, 1406, 1412, 1420, 1431, 1445, 1455, 1463, 1479, 1482, 1491, 1492, 1497, 1498, 1501, 1509, 1512, 1519, 1523, 1665, 2986, 3003, 3007, 3008, 3014, 3019, 3022, 3029, 3036, 3038, 3053, 3059, 3059, 3064, 3064, 3071, 3074, 3074, 3080, 3082, 3103, 3120, 3163, 3164, 3184, 3510, 3510, 3526, 3609
Zero-point energy: 281.9 kcal/mol
Entropy at 298.15 K (vibrations below 60 cm^-1 counted as 60): 593.8 J/(mol K)
Rotational constants (GHz): 0.337, 0.317, 0.275

## CS(=O)(=O)[C@@H]1[C@H](NCN)CCC[C@@H]2CCCC[C@@H]3CN[C@]231, C15H29N3O2S

50
CS(=O)(=O)[C@@H]1[C@H](NCN)CCC[C@@H]2CCCC[C@@H]3CN[C@]231 C15H29N3O2S
C 1.9696 1.4464 -2.0507
H 1.0935 0.9374 -3.9441
C -0.0148 -1.1894 1.5306
H 3.0039 1.1881 -2.2891
C 1.5027 -1.1133 1.7406
C 2.3253 -1.4925 0.5110
N -0.7119 -0.3675 2.5240
H 1.0589 -0.4925 -2.0419
H 2.9674 0.4932 0.0992
H -1.2221 -0.2573 4.5102
C 0.1441 0.5713 -0.4262
H -2.0382 2.4359 -2.5667
H 1.7602 -1.7757 2.5689
C 1.2858 1.8408 -3.3561
H 0.0407 -1.5714 -0.5477
H 0.1234 1.3129 1.5244
H 3.3163 -1.8014 0.8484
H -1.0219 3.1197 0.6214
N -1.6066 -2.2353 3.7880
H -1.6485 -0.1584 2.1944
H -2.5930 -2.0110 3.8230
H 1.7654 -0.0992 2.0426
C -0.3063 2.6240 -0.0343
H 3.3035 -0.6459 -1.1884
C -0.0082 2.6207 -3.1983
C 1.3784 0.2473 -1.2966
S -2.1338 -1.1095 -0.2344
H 0.1867 -1.2562 4.1696
C -0.9089 1.5849 -0.9950
C 2.5409 -0.3376 -0.4694
C -2.3525 -2.8067 0.2159
H -1.6547 -3.4236 -0.3443
C -0.8129 -0.9997 3.8223
C -0.3904 -0.8001 0.0936
H 1.9852 2.4440 -3.9395
H -1.4097 -2.8092 4.5970
H -1.3009 0.9115 -2.9804
H 2.0303 2.2995 -1.3697
H -0.2965 -2.2415 1.6508
H -2.2316 -2.9290 1.2895
H -0.3750 2.8959 -4.1896
H 1.9002 -2.3701 0.0131
H -3.3736 -3.0305 -0.0867
O -2.3359 -1.0115 -1.6526
H 0.1991 3.5608 -2.6798
O -2.9760 -0.3339 0.6461
N 0.5136 1.5739 0.6248
H -1.8813 1.3170 -0.5920
C -1.1118 1.8622 -2.4766
H 0.3222 3.3823 -0.4995

Vibrational wavenumbers, cm⁻¹: 40, 59, 70, 92, 114, 136, 150, 158, 164, 197, 210, 217, 236, 239, 255, 262, 268, 290, 291, 302, 336, 342, 359, 377, 416, 426, 464, 475, 489, 518, 525, 539, 565, 581, 618, 677, 732, 745, 791, 796, 818, 835, 842, 858, 869, 882, 888, 924, 927, 948, 959, 968, 978, 980, 990, 1003, 1014, 1018, 1028, 1044, 1063, 1073, 1083, 1103, 1114, 1124, 1135, 1151, 1151, 1165, 1175, 1186, 1204, 1211, 1223, 1244, 1245, 1267, 1276, 1286, 1300, 1308, 1313, 1320, 1335, 1349, 1352, 1352, 1359, 1361, 1378, 1381, 1384, 1390, 1395, 1396, 1401, 1410, 1414, 1416, 1424, 1452, 1462, 1476, 1481, 1484, 1492, 1496, 1501, 1504, 1505, 1514, 1530, 1558, 1655, 2989, 3005, 3010, 3012, 3020, 3021, 3026, 3030, 3036, 3040, 3050, 3050, 3059, 3062, 3062, 3066, 3069, 3073, 3076, 3093, 3096, 3103, 3122, 3158, 3166, 3482, 3492, 3500, 3587
Zero-point energy: 281.9 kcal/mol
Entropy at 298.15 K (vibrations below 60 cm^-1 counted as 60): 601.6 J/(mol K)
Rotational constants (GHz): 0.451, 0.247, 0.205

## CS(=O)(=O)[C@@H]1[C@H](NCN)CCC[C@@H]2CCCC[C@H]3CN[C@]231, C15H29N3O2S

50
CS(=O)(=O)[C@@H]1[C@H](NCN)CCC[C@@H]2CCCC[C@H]3CN[C@]231 C15H29N3O2S
H -1.6335 -2.4705 1.6498
H 1.8570 -2.5248 3.1620
H 0.0900 -3.5040 0.3875
C -0.2416 -0.7373 -1.6188
H -1.2738 0.8330 0.2898
S 0.2693 1.8642 1.6479
H 0.2740 3.3115 -2.7631
H 1.3029 -2.0595 -0.9579
H 2.2898 -0.1673 0.2611
C -0.2272 -0.4849 -3.1287
H -0.4114 1.2442 -4.4300
H -0.7778 1.0042 3.6189
N 0.2119 -1.5733 4.1486
H -2.1280 -1.4195 0.3654
N 0.9160 -1.2721 1.8408
H 1.1872 1.1555 -2.6016
C 2.2264 1.6280 -0.9003
C -1.2461 -1.8766 0.8185
H 0.2455 -3.0497 2.6889
O 0.1168 3.1309 0.9916
H 0.8886 -1.0127 4.6509
H 0.8049 -0.4877 -3.4841
H -2.0142 2.5840 -3.0785
C -0.1387 2.6375 -2.0077
C -0.9181 1.8609 2.9668
H -1.2942 -0.6662 -1.3324
C 0.8393 -2.1805 2.9673
C -0.9826 0.7845 -3.6193
N 1.9963 0.1768 -0.6419
H -0.4477 3.2412 -1.1597
H -0.1099 -2.2871 4.7886
H -0.9598 -0.4439 2.3019
H -0.6964 -1.3549 -3.5930
C -1.3359 1.8778 -2.5960
C -0.2558 0.5172 0.5417
H 1.4926 -0.4871 2.1241
C 0.8907 1.5965 -1.6537
C -0.5593 -2.8228 -0.1638
H -0.7004 2.7877 3.4943
H 3.1128 1.8315 -1.4996
C -0.3898 -0.7575 1.4236
H -1.9234 0.4595 -4.0675
O 1.5480 1.5390 2.2351
H 0.2480 -2.7685 -2.1553
H -1.9100 1.4287 -1.7806
H -1.3413 -3.4396 -0.6134
H 2.2445 2.2445 -0.0054
H -1.9238 1.8990 2.5558
C 0.5278 0.3496 -0.8050
C 0.2607 -2.1394 -1.2636

Vibrational wavenumbers, cm⁻¹: 48, 51, 64, 82, 109, 141, 154, 164, 180, 204, 212, 219, 231, 243, 257, 260, 278, 297, 301, 319, 325, 349, 364, 373, 400, 442, 457, 477, 494, 523, 538, 571, 594, 622, 648, 672, 725, 750, 769, 779, 790, 809, 828, 849, 853, 862, 878, 902, 944, 947, 962, 974, 975, 981, 990, 995, 1016, 1019, 1032, 1037, 1058, 1071, 1078, 1092, 1110, 1123, 1139, 1142, 1148, 1155, 1169, 1172, 1198, 1213, 1231, 1233, 1236, 1252, 1259, 1272, 1290, 1293, 1305, 1310, 1320, 1339, 1345, 1350, 1354, 1356, 1358, 1364, 1373, 1377, 1386, 1388, 1394, 1397, 1409, 1426, 1438, 1451, 1463, 1483, 1489, 1490, 1496, 1501, 1513, 1515, 1520, 1522, 1554, 1558, 1654, 3019, 3021, 3024, 3029, 3032, 3034, 3035, 3036, 3037, 3046, 3049, 3056, 3056, 3062, 3065, 3070, 3078, 3080, 3101, 3105, 3105, 3135, 3144, 3157, 3175, 3491, 3499, 3567, 3587
Zero-point energy: 282.1 kcal/mol
Entropy at 298.15 K (vibrations below 60 cm^-1 counted as 60): 600.0 J/(mol K)
Rotational constants (GHz): 0.415, 0.285, 0.210